Deprotonation enthalpy by substituent, computed (isolated molecules, 298.15 K, from a machine-learned potential, ±2 kJ/mol):

substituent: molecule, product, deprotonation enthalpy (kJ/mol)
nitro: CN(C)CNC[N+](=O)[O-], CN(C)CN[CH-][N+](=O)[O-], 1483
formyl: CN(C)CNCC=O, CN(C)CN[CH-]C=O, 1511
acetyl: CC(=O)CNCN(C)C, CC(=O)[CH-]NCN(C)C, 1522
carboxy: CN(C)CNCC(=O)O, CN(C)CN[CH-]C(=O)O, 1536
methylsulfonyl: CN(C)CNCS(C)(=O)=O, CN(C)CN[CH-]S(C)(=O)=O, 1541
methoxycarbonyl: COC(=O)CNCN(C)C, COC(=O)[CH-]NCN(C)C, 1547
cyano: CN(C)CNCC#N, CN(C)CN[CH-]C#N, 1553
carbamoyl: CN(C)CNCC(N)=O, CN(C)CN[CH-]C(N)=O, 1569